## Bonds broken and formed, computed (isolated molecules, 298.15 K, bond dissociation enthalpies in kJ/mol, from a machine-learned potential, ±2 kJ/mol)

CCc1cc(F)cc(S(C)(=O)=O)c1 + Cl → CCc1cc(F)cc(S(=O)(=O)CCl)c1 + [H][H]; broken C-H in CCc1cc(F)cc(S(C)(=O)=O)c1 436.6, Cl-H in Cl 431.1; formed C-Cl in CCc1cc(F)cc(S(=O)(=O)CCl)c1 344.4, H-H in [H][H] 435.4; ΔH 867.7 - 779.8 = 87.9 kJ/mol